Isomers (computed, isolated molecules, 298.15 K, ±1 kJ/mol):

C11H22N2

| isomer | relative enthalpy (kJ/mol) |
| --- | --- |
| C=C[C@H](N/C=C\N(C)C)C(C)(C)C | 0.0 |
| C=C[C@H](N/C=C/N(C)C)C(C)(C)C | 10.4 |

C17H22N4O

| isomer | relative enthalpy (kJ/mol) |
| --- | --- |
| CC(=O)CN(C)c1cccc(N(C)C/C=N\c2cc[nH]c2)c1 | 1.4 |
| CC(=O)CN(C)c1cccc(N(C)C/C=N/c2cc[nH]c2)c1 | 0.0 |

C8H15NO3S

| isomer | relative enthalpy (kJ/mol) |
| --- | --- |
| C=CO[C@H](/C=C\N(C)C)S(C)(=O)=O | 16.5 |
| C=CO[C@H](/C=C/N(C)C)S(C)(=O)=O | 0.0 |